Bonds broken and formed (computed, isolated molecules, 298.15 K, bond dissociation enthalpies in kJ/mol, ±2 kJ/mol)

C#Cc1coc(Cl)n1 + OO → C#CO + Oc1coc(Cl)n1; broken C-C in C#Cc1coc(Cl)n1 606.1, O-O in OO 209.5; formed C-O in C#CO 512.3, C-O in Oc1coc(Cl)n1 494.5; ΔH 815.6 - 1006.8 = -191.2 kJ/mol